Reaction energies (computed, gas phase, 298.15 K, ±2 kJ/mol)

reaction: type | ΔH (kJ/mol)
O=CCC(=O)NCO + chlorine, ClCl → O=CC(Cl)C(=O)NCO + hydrogen chloride, Cl: chlorination of a saturated carbon | -99
O=CCNC(=O)CBr + methane, C → acetaldehyde, CC=O + CNC(=O)CBr: exchange of groups with methane | 15
O=CCNC(=O)CCl + water, O → NCC=O + O=C(O)CCl: hydrolysis of the C(=O)-N bond | 41
O=CCNC(=O)CO + chlorine, ClCl → O=CC(Cl)NC(=O)CO + hydrogen chloride, Cl: chlorination of a saturated carbon | -114
O=NOCC(=O)NCF + chlorine, ClCl → O=NOC(Cl)C(=O)NCF + hydrogen chloride, Cl: chlorination of a saturated carbon | -105
[N-]=[N+]=NCC(=O)NCS + hydrogen, [H][H] → NCC(=O)NCS + nitrogen, N#N: reduction of the azide with hydrogen | -330
C=C(C)CC(=O)NO + hydrogen chloride, Cl → CC(C)(Cl)CC(=O)NO: addition of hydrogen chloride to the C=C bond | -73
CC#CCC(=O)NO + chlorine, ClCl → CC#CC(Cl)C(=O)NO + hydrogen chloride, Cl: chlorination of a saturated carbon | -93
CC(=O)CCC(=O)NO + methylamine, CN → CN=C(C)CCC(=O)NO + water, O: imine formation with methylamine | -6
CC(=O)NCC(=O)NO + chlorine, ClCl → O=C(CNC(=O)CCl)NO + hydrogen chloride, Cl: chlorination of a saturated carbon | -109
CC(=O)NO + methane, C → ethane, CC + O=CNO: exchange of groups with methane | 42
CC(C)CC(=O)NO + methane, C → ethane, CC + CCCC(=O)NO: exchange of groups with methane | 19